## Computed enthalpies of homolysis (gas phase, 298.15 K, ±0.4 kcal/mol)

### CP(C)CC(N)=O

bond: radicals formed; enthalpy of homolysis (kcal/mol)
N-H: CP(C)CC([NH])=O + [H]; 111.8
C-N: CP(C)C[C]=O + [NH2]; 98.2
C-H: [CH2]P(C)CC(N)=O + [H]; 98.0
C-H: CP(C)[CH]C(N)=O + [H]; 93.2
C-C: [CH2]P(C)C + N[C]=O; 83.4
C-P: [CH3] + C[P]CC(N)=O; 74.4
C-P: C[P]C + [CH2]C(N)=O; 71.0

### CP(C)CC=O

C-H: [CH2]P(C)CC=O + [H]; 98.0
C-H: CP(C)C[C]=O + [H]; 88.4
C-H: CP(C)[CH]C=O + [H]; 87.5
C-C: [CH2]P(C)C + [CH]=O; 79.2
C-P: [CH3] + C[P]CC=O; 73.7
C-P: C[P]C + [CH2]C=O; 66.8